**Calculated reaction thermochemistry (gas phase, 298.15 K, from a machine-learned potential, ±0.9 kcal/mol)**

reaction	heat of reaction (kcal/mol)	ΔG (kcal/mol)
CN(C)c1cnn(C)n1 + ClCl = CN(C)c1cnn(CCl)n1 + Cl	-27.2	-26.2
CN(C)c1cnn(C)n1 + ClCl = CN(C)c1nn(C)nc1Cl + Cl	-25.6	-24.8
CN(C)c1cnn(C)n1 + ClCl = CN(CCl)c1cnn(C)n1 + Cl	-32.9	-32.2
CN(C)c1cnn(C)n1 + O[N+](=O)[O-] = CN(C)c1nn(C)nc1[N+](=O)[O-] + O	-23.6	-21.7
CN(C)c1cnnc(C(N)=O)c1 + ClCl = CN(C)c1cnnc(C(N)=O)c1Cl + Cl	-18.2	-16.7
CN(C)c1cnnc(C(N)=O)c1 + ClCl = CN(C)c1cc(C(N)=O)nnc1Cl + Cl	-25.6	-24.3
CN(C)c1cnnc(C(N)=O)c1 + O[N+](=O)[O-] = CN(C)c1cc(C(N)=O)nnc1[N+](=O)[O-] + O	-22.1	-20.2
CN(C)c1cnnc(C(N)=O)c1 + O = CN(C)c1cnnc(C(=O)O)c1 + N	3.5	3.8
CN(C)c1cnnc(C(N)=O)c1 + C = Cc1cc(N(C)C)cnn1 + NC=O	11.9	8.8
CN(C)c1cnnc(C(N)=O)c1 + ClCl = CN(CCl)c1cnnc(C(N)=O)c1 + Cl	-31.1	-30.0
CN(C)c1cnnc(C(N)=O)c1 + O[N+](=O)[O-] = CN(C)c1cnnc(C(N)=O)c1[N+](=O)[O-] + O	-15.9	-14.0
CN(C)c1cnnc([Si](C)(C)C)c1S(=O)(=O)Nc1ncon1 + ClCl = CN(CCl)c1cnnc([Si](C)(C)C)c1S(=O)(=O)Nc1ncon1 + Cl	-31.8	-31.1
CN(C)c1cnnc([Si](C)(C)C)c1S(=O)(=O)Nc1ncon1 + O[N+](=O)[O-] = CN(C)c1cnnc([Si](C)(C)C)c1S(=O)(=O)Nc1noc([N+](=O)[O-])n1 + O	-14.4	-12.6
CN(C)c1cnnc([Si](C)(C)C)c1S(=O)(=O)Nc1ncon1 + ClCl = CN(C)c1cnnc([Si](C)(C)C)c1S(=O)(=O)Nc1noc(Cl)n1 + Cl	-25.3	-24.4
CN(C)c1cnnc([Si](C)(C)C)c1S(=O)(=O)Nc1ncon1 + ClCl = CN(C)c1c(Cl)nnc([Si](C)(C)C)c1S(=O)(=O)Nc1ncon1 + Cl	-25.7	-25.1
CN(C)c1cnnc([Si](C)(C)C)c1S(=O)(=O)Nc1ncon1 + O[N+](=O)[O-] = CN(C)c1c([N+](=O)[O-])nnc([Si](C)(C)C)c1S(=O)(=O)Nc1ncon1 + O	-21.8	-20.4
CN(C)c1cnnc([Si](C)(C)C)c1S(=O)(=O)Nc1ncon1 + ClCl = CN(C)c1cnnc([Si](C)(C)CCl)c1S(=O)(=O)Nc1ncon1 + Cl	-27.4	-26.1
CN(C)c1cnnc2c1CCC(CC(=O)O)C2 + C = CCC1CCc2c(N(C)C)cnnc2C1 + O=CO	10.5	8.4
CN(C)c1cnnc2c1CCC(CC(=O)O)C2 + O[N+](=O)[O-] = CN(C)c1c([N+](=O)[O-])nnc2c1CCC(CC(=O)O)C2 + O	-23.1	-21.8
CN(C)c1cnnc2c1CCC(CC(=O)O)C2 + ClCl = CN(C)c1cnnc2c1CCC(C(Cl)C(=O)O)C2 + Cl	-25.0	-24.2
CN(C)c1cnnc2c1CCC(CC(=O)O)C2 = CC1CCc2c(N(C)C)cnnc2C1 + O=C=O	-6.3	-17.2
CN(C)c1cnnc2c1CCC(CC(=O)O)C2 + CO = COC(=O)CC1CCc2c(N(C)C)cnnc2C1 + O	-4.9	-3.5
CN(C)c1cnnc2c1CCC(CC(=O)O)C2 + C = CC(=O)O + CC1CCc2c(N(C)C)cnnc2C1	2.7	-0.1
CN(C)c1cnnc2c1CCC(CC(=O)O)C2 + ClCl = CN(C)c1c(Cl)nnc2c1CCC(CC(=O)O)C2 + Cl	-25.9	-25.8
CN(C)c1cnnc2c1CCC(CC(=O)O)C2 + ClCl = CN(C)c1cnnc2c1CCC(Cl)(CC(=O)O)C2 + Cl	-31.0	-29.8
CN(C)c1cnncc1S(=O)(=O)Nc1ccnnc1 + O[N+](=O)[O-] = CN(C)c1cnncc1S(=O)(=O)Nc1cnnc([N+](=O)[O-])c1 + O	-24.2	-22.2
CN(C)c1cnncc1S(=O)(=O)Nc1ccnnc1 + ClCl = CN(C)c1cnncc1S(=O)(=O)Nc1ccnnc1Cl + Cl	-31.0	-30.0
CN(C)c1cnncc1S(=O)(=O)Nc1ccnnc1 + ClCl = CN(CCl)c1cnncc1S(=O)(=O)Nc1ccnnc1 + Cl	-29.8	-29.1
CN(C)c1cnncc1S(=O)(=O)Nc1ccnnc1 + ClCl = CN(C)c1cnncc1S(=O)(=O)Nc1cnncc1Cl + Cl	-27.4	-26.6
CN(C)c1cnncc1S(=O)(=O)Nc1ccnnc1 + O[N+](=O)[O-] = CN(C)c1cnnc([N+](=O)[O-])c1S(=O)(=O)Nc1ccnnc1 + O	-20.7	-18.8
CN(C)c1cnncn1 + O[N+](=O)[O-] = CN(C)c1cnnc([N+](=O)[O-])n1 + O	-24.9	-23.8
CN(C)c1cnncn1 + ClCl = CN(CCl)c1cnncn1 + Cl	-30.8	-29.5
CN(C)c1cnncn1 + ClCl = CN(C)c1ncnnc1Cl + Cl	-24.9	-23.9
CN(C)c1cnncn1 + O[N+](=O)[O-] = CN(C)c1ncnnc1[N+](=O)[O-] + O	-22.0	-20.0
CN(C)c1cnncn1 + ClCl = CN(C)c1cnnc(Cl)n1 + Cl	-29.7	-29.3